**Isomers (calculated, isolated molecules, 298.15 K)**

C7H12O2S (±0.2 kcal/mol)

isomer: enthalpy above the lowest of these (kcal/mol)
CS(=O)(=O)[C@H]1[C@H]2CCC[C@H]21: 6.7
CS(=O)(=O)[C@@H]1[C@H]2CCC[C@H]21: 0.0

C4H10N4O2S2 (±0.2 kcal/mol)

NN[C@H]1SC[C@@H](NO/C=N\O)S1: 0.0
NN[C@H]1SC[C@H](NO/C=N/O)S1: 1.1
NN[C@H]1SC[C@@H](NO/C=N/O)S1: 0.7
NN[C@H]1SC[C@H](NO/C=N\O)S1: 1.9

C7H8N2O3 (±0.5 kcal/mol)

C#CCC(=O)O/N=C\NC(C)=O: 63.1
CO[C@H]1C(=O)NC(=O)[C@@H]1CC#N: 0.0
NC(=O)/C(Cc1ccco1)=N/O: 39.3